Conformers (calculated, gas phase, atoms numbered as in the SMILES, hydrogens last, machine-learned potential, ±0.4 kJ/mol)

C[C@@H]1CC[C@@H](CN[C@H]2CN2)CN[C@@H]1C(=O)O:

| conformer | shape | ΔE (kJ/mol) |
| --- | --- | --- |
| 1 | C4-C5-C6-N7 -174°; C5-C6-N7-C8 172°; C6-N7-C8-C9 -157°; N12-C13-C14-O15 0°; C13-C14-O16-H37 -180°; hydrogen bond N12-H···O15 2.19 Å | 0.00 |
| 2 | C4-C5-C6-N7 -178°; C5-C6-N7-C8 -179°; C6-N7-C8-C9 88°; N12-C13-C14-O15 6°; C13-C14-O16-H37 -178° | 5.53 |
| 3 | C4-C5-C6-N7 -173°; C5-C6-N7-C8 -97°; C6-N7-C8-C9 -162°; N12-C13-C14-O15 -1°; C13-C14-O16-H37 -179°; hydrogen bond N12-H···O15 2.19 Å | 6.86 |
| 4 | C4-C5-C6-N7 -63°; C5-C6-N7-C8 -73°; C6-N7-C8-C9 98°; N12-C13-C14-O15 7°; C13-C14-O16-H37 -178° | 7.62 |
| 5 | C4-C5-C6-N7 67°; C5-C6-N7-C8 172°; C6-N7-C8-C9 -160°; N12-C13-C14-O15 159°; C13-C14-O16-H37 6°; hydrogen bond O16-H···N12 1.88 Å | 8.35 |

CN(COC[C@@H]1CCN[C@@H](Cl)N1)c1ccccc1Cc1nnon1:

| conformer | shape | ΔE (kJ/mol) |
| --- | --- | --- |
| 1 | C1-N2-C3-O4 63°; N2-C3-O4-C5 68°; C3-O4-C5-C6 -179°; O4-C5-C6-C7 -180°; C1-N2-C13-C14 30°; C5 on C6 equatorial; Cl11 on C10 axial | 0.00 |
| 2 | C1-N2-C3-O4 65°; N2-C3-O4-C5 96°; C3-O4-C5-C6 -171°; O4-C5-C6-C7 58°; C1-N2-C13-C14 -27°; C5 on C6 equatorial; Cl11 on C10 axial | 6.79 |
| 3 | C1-N2-C3-O4 -156°; N2-C3-O4-C5 -163°; C3-O4-C5-C6 -169°; O4-C5-C6-C7 -178°; C1-N2-C13-C14 -46°; C5 on C6 equatorial; Cl11 on C10 axial | 8.31 |
| 4 | C1-N2-C3-O4 167°; N2-C3-O4-C5 108°; C3-O4-C5-C6 83°; O4-C5-C6-C7 177°; C1-N2-C13-C14 47°; C5 on C6 equatorial; Cl11 on C10 axial | 9.56 |
| 5 | C1-N2-C3-O4 -54°; N2-C3-O4-C5 -65°; C3-O4-C5-C6 176°; O4-C5-C6-C7 -65°; C1-N2-C13-C14 126°; C5 on C6 equatorial; Cl11 on C10 axial | 15.18 |

CN(COC[C@@H]1CCN[C@H](Cl)N1)c1ccccc1Cc1nnon1:

| conformer | shape | ΔE (kJ/mol) |
| --- | --- | --- |
| 1 | C1-N2-C3-O4 -54°; N2-C3-O4-C5 -69°; C3-O4-C5-C6 -78°; O4-C5-C6-C7 -163°; C1-N2-C13-C14 21°; C5 on C6 equatorial; Cl11 on C10 equatorial | 0.00 |
| 2 | C1-N2-C3-O4 68°; N2-C3-O4-C5 66°; C3-O4-C5-C6 167°; O4-C5-C6-C7 63°; C1-N2-C13-C14 88°; C5 on C6 equatorial; Cl11 on C10 equatorial | 0.26 |
| 3 | C1-N2-C3-O4 61°; N2-C3-O4-C5 169°; C3-O4-C5-C6 -158°; O4-C5-C6-C7 -169°; C1-N2-C13-C14 -99°; C5 on C6 equatorial; Cl11 on C10 equatorial | 7.39 |
| 4 | C1-N2-C3-O4 -66°; N2-C3-O4-C5 104°; C3-O4-C5-C6 -157°; O4-C5-C6-C7 -165°; C1-N2-C13-C14 53°; C5 on C6 equatorial; Cl11 on C10 equatorial | 13.69 |

CC(=O)NCOC(=N)CCl:

| conformer | shape | ΔE (kJ/mol) |
| --- | --- | --- |
| 1 | C1-C2-N4-C5 15°; C2-N4-C5-O6 75°; N4-C5-O6-C7 72°; C5-O6-C7-N8 0°; O6-C7-C9-Cl10 -179° | 0.00 |
| 2 | C1-C2-N4-C5 -174°; C2-N4-C5-O6 84°; N4-C5-O6-C7 -180°; C5-O6-C7-N8 -4°; O6-C7-C9-Cl10 177° | 4.09 |
| 3 | C1-C2-N4-C5 173°; C2-N4-C5-O6 -83°; N4-C5-O6-C7 177°; C5-O6-C7-N8 4°; O6-C7-C9-Cl10 -178° | 4.18 |
| 4 | C1-C2-N4-C5 14°; C2-N4-C5-O6 76°; N4-C5-O6-C7 179°; C5-O6-C7-N8 1°; O6-C7-C9-Cl10 179° | 7.63 |

N#Cc1ccc(C[C@@H](C=O)B(O)O)cc1:

| conformer | shape | ΔE (kJ/mol) |
| --- | --- | --- |
| 1 | C5-C6-C7-C8 94°; C6-C7-C8-C9 -65°; C7-C8-C9-O10 151°; C7-C8-B11-O12 38°; C8-B11-O12-H22 177°; hydrogen bond O13-H···O10 1.89 Å | 0.00 |
| 2 | C5-C6-C7-C8 -89°; C6-C7-C8-C9 -68°; C7-C8-C9-O10 143°; C7-C8-B11-O12 -138°; C8-B11-O12-H22 2°; hydrogen bond O12-H···O10 1.89 Å | 0.04 |
| 3 | C5-C6-C7-C8 81°; C6-C7-C8-C9 72°; C7-C8-C9-O10 16°; C7-C8-B11-O12 -174°; C8-B11-O12-H22 180° | 19.59 |
| 4 | C5-C6-C7-C8 -78°; C6-C7-C8-C9 -178°; C7-C8-C9-O10 -131°; C7-C8-B11-O12 -57°; C8-B11-O12-H22 -179° | 27.24 |

Cc1ccc(N(C)c2ncsn2)cc1:

| conformer | shape | ΔE (kJ/mol) |
| --- | --- | --- |
| 1 | C4-C5-N6-C7 35°; C5-N6-C8-N9 -9° | 0.00 |
| 2 | C4-C5-N6-C7 -29°; C5-N6-C8-N9 -174° | 1.02 |